Calculated conformers (gas phase, atoms numbered as in the SMILES, hydrogens last, ±0.1 kcal/mol):

NS(=O)(=O)c1c(CO)coc1Br:

| conformer | shape | relative energy (kcal/mol) |
| --- | --- | --- |
| 1 | H13-N1-S2-O3 43°; N1-S2-C5-C6 -70°; C5-C6-C7-O8 65°; C6-C7-O8-H17 66°; hydrogen bond N1-H···O8 2.14 Å | 0.00 |
| 2 | H13-N1-S2-O3 178°; N1-S2-C5-C6 -112°; C5-C6-C7-O8 -65°; C6-C7-O8-H17 74°; hydrogen bond O8-H···O3 2.04 Å | 0.32 |
| 3 | H13-N1-S2-O3 -34°; N1-S2-C5-C6 -79°; C5-C6-C7-O8 61°; C6-C7-O8-H17 -165°; hydrogen bond N1-H···O8 2.26 Å | 1.70 |
| 4 | H13-N1-S2-O3 -179°; N1-S2-C5-C6 120°; C5-C6-C7-O8 175°; C6-C7-O8-H17 -79° | 2.52 |
| 5 | H13-N1-S2-O3 -7°; N1-S2-C5-C6 -118°; C5-C6-C7-O8 180°; C6-C7-O8-H17 177° | 2.73 |

C[C@H]1CC[C@H](Br)C1=O:

| conformer | shape | relative energy (kcal/mol) |
| --- | --- | --- |
| 1 | differs in other angles | 0.00 |
| 2 | differs in other angles | 0.35 |